## Computed reaction energies (isolated molecules, 298.15 K, machine-learned potential, ±0.6 kcal/mol)

reaction: ΔH (kcal/mol)
C#CC1CCCC(N)O1 + chlorine, ClCl ⇌ C#CC1CCCC(N)(Cl)O1 + hydrogen chloride, Cl: -34.8
C#CC1CCCC(N)O1 + methane, C ⇌ acetylene, C#C + CC1CCCC(N)O1: 3.0
C#CC1CCCC(N)O1 + chlorine, ClCl ⇌ C#CC1(Cl)CCCC(N)O1 + hydrogen chloride, Cl: -31.2
C#CC1CCCC(N)O1 + hydrogen, [H][H] ⇌ C=CC1CCCC(N)O1: -42.6
CN(C)C1CCCC1Cl + chlorine, ClCl ⇌ CN(C)C1(Cl)CCCC1Cl + hydrogen chloride, Cl: -36.7
CN(C)C1CCCC1Cl + water, O ⇌ CN(C)C1CCCC1O + hydrogen chloride, Cl: 2.8
CN(C)C1CCCC1Cl ⇌ CN(C)C1=CCCC1 + hydrogen chloride, Cl: 9.2
CN(C)C1CCCC1Cl + chlorine, ClCl ⇌ CN(C)C1CCC(Cl)C1Cl + hydrogen chloride, Cl: -29.9
CC(=O)c1cccc(NCC(F)(F)F)c1 + hydroxylamine, NO ⇌ CC(=NO)c1cccc(NCC(F)(F)F)c1 + water, O: -9.9
CC(=O)c1cccc(NCC(F)(F)F)c1 + chlorine, ClCl ⇌ CC(=O)c1cc(NCC(F)(F)F)ccc1Cl + hydrogen chloride, Cl: -24.7
CC(=O)c1cccc(NCC(F)(F)F)c1 + chlorine, ClCl ⇌ CC(=O)c1cc(Cl)cc(NCC(F)(F)F)c1 + hydrogen chloride, Cl: -29.2
CC(=O)c1cccc(NCC(F)(F)F)c1 + nitric acid, O[N+](=O)[O-] ⇌ CC(=O)c1cc(NCC(F)(F)F)ccc1[N+](=O)[O-] + water, O: -26.0
COc1cc(NC(C)=O)cc(Br)n1 + chlorine, ClCl ⇌ CC(=O)Nc1cc(Br)nc(OCCl)c1 + hydrogen chloride, Cl: -29.1
COc1cc(NC(C)=O)cc(Br)n1 + chlorine, ClCl ⇌ COc1cc(NC(=O)CCl)cc(Br)n1 + hydrogen chloride, Cl: -26.5
COc1cc(NC(C)=O)cc(Br)n1 + nitric acid, O[N+](=O)[O-] ⇌ COc1cc(NC(C)=O)c([N+](=O)[O-])c(Br)n1 + water, O: -23.2
COc1cc(NC(C)=O)cc(Br)n1 + hydrogen chloride, Cl ⇌ COc1cc(NC(C)=O)cc(Cl)n1 + hydrogen bromide, Br: 0.6
CS(=O)(=O)C=CC(O)C(F)F + hydrogen, [H][H] ⇌ CS(=O)(=O)CCC(O)C(F)F: -33.7
CS(=O)(=O)C=CC(O)C(F)F + chlorine, ClCl ⇌ CS(=O)(=O)C=CC(O)C(F)(F)Cl + hydrogen chloride, Cl: -28.4
CS(=O)(=O)C=CC(O)C(F)F + 1,3-butadiene, C=CC=C ⇌ CS(=O)(=O)C1CC=CCC1C(O)C(F)F: -43.4
CS(=O)(=O)C=CC(O)C(F)F + bromine, BrBr ⇌ CS(=O)(=O)C(Br)C(Br)C(O)C(F)F: -22.1
ClCC1CCC(Oc2ccccc2)C1 + chlorine, ClCl ⇌ ClCC1CCC(Oc2ccccc2Cl)C1 + hydrogen chloride, Cl: -28.6
ClCC1CCC(Oc2ccccc2)C1 + nitric acid, O[N+](=O)[O-] ⇌ O=[N+]([O-])c1ccccc1OC1CCC(CCl)C1 + water, O: -26.8
ClCC1CCC(Oc2ccccc2)C1 + methane, C ⇌ CC1CCC(Oc2ccccc2)C1 + chloromethane, CCl: 4.9
ClCC1CCC(Oc2ccccc2)C1 + chlorine, ClCl ⇌ ClCC1CCC(Oc2ccccc2)C1Cl + hydrogen chloride, Cl: -30.9
OC1OC1OC(F)(F)F + chlorine, ClCl ⇌ OC1(Cl)OC1OC(F)(F)F + hydrogen chloride, Cl: -27.2
OC1OC1OC(F)(F)F + water, O ⇌ OC(O)C(O)OC(F)(F)F: -28.4
OC1OC1OC(F)(F)F + chlorine, ClCl ⇌ OC1OC1(Cl)OC(F)(F)F + hydrogen chloride, Cl: -26.3
COC(=O)C1=NCCO1 + water, O ⇌ methanol, CO + O=C(O)C1=NCCO1: 3.0
COC(=O)C1=NCCO1 + hydrogen, [H][H] ⇌ COC(=O)C1NCCO1: -16.1
COC(=O)C1=NCCO1 + chlorine, ClCl ⇌ COC(=O)C1=NC(Cl)CO1 + hydrogen chloride, Cl: -29.7
COC(=O)C1=NCCO1 + methane, C ⇌ CC1=NCCO1 + methyl formate, COC=O: -1.9